Bond lengths and angles, computed (isolated molecules, atoms numbered as in the SMILES, hydrogens last)

COc1ccc(CBCN)cc1

| bond | length (Å) |
| --- | --- |
| C1-O2 | 1.413 |
| O2-C3 | 1.360 |
| C3:C4 | 1.397 |
| C4:C5 | 1.382 |
| C5:C6 | 1.401 |
| C6-C7 | 1.520 |
| C7-B8 | 1.561 |
| B8-C9 | 1.566 |
| C9-N10 | 1.466 |
| C6:C11 | 1.392 |
| C11:C12 | 1.395 |
| C12:C3 | 1.391 |

| angle | value (degrees) |
| --- | --- |
| C1-O2-C3 | 116.9 |
| O2-C3-C4 | 115.7 |
| O2-C3-C12 | 124.5 |
| C4-C3-C12 | 119.8 |
| C3-C4-C5 | 120.0 |
| C4-C5-C6 | 121.2 |
| C5-C6-C7 | 121.1 |
| C5-C6-C11 | 118.1 |
| C7-C6-C11 | 120.8 |
| C6-C7-B8 | 96.0 |
| C7-B8-C9 | 124.1 |
| B8-C9-N10 | 116.0 |
| C6-C11-C12 | 121.4 |
| C11-C12-C3 | 119.6 |

COc1ccc(CBS)cc1

| bond | length (Å) |
| --- | --- |
| C1-O2 | 1.413 |
| O2-C3 | 1.361 |
| C3:C4 | 1.391 |
| C4:C5 | 1.395 |
| C5:C6 | 1.390 |
| C6-C7 | 1.514 |
| C7-B8 | 1.570 |
| B8-S9 | 1.782 |
| C6:C10 | 1.399 |
| C10:C11 | 1.384 |
| C11:C3 | 1.396 |

| angle | value (degrees) |
| --- | --- |
| C1-O2-C3 | 116.7 |
| O2-C3-C4 | 124.5 |
| O2-C3-C11 | 115.9 |
| C4-C3-C11 | 119.6 |
| C3-C4-C5 | 119.5 |
| C4-C5-C6 | 121.7 |
| C5-C6-C7 | 120.8 |
| C5-C6-C10 | 117.9 |
| C7-C6-C10 | 121.3 |
| C6-C7-B8 | 105.9 |
| C7-B8-S9 | 118.9 |
| C6-C10-C11 | 121.3 |
| C10-C11-C3 | 120.1 |

COc1ccc(CBc2ccc(F)cc2)cc1

| bond | length (Å) |
| --- | --- |
| C1-O2 | 1.414 |
| O2-C3 | 1.360 |
| C3:C4 | 1.396 |
| C4:C5 | 1.383 |
| C5:C6 | 1.400 |
| C6-C7 | 1.517 |
| C7-B8 | 1.567 |
| B8-C9 | 1.548 |
| C9:C10 | 1.404 |
| C10:C11 | 1.389 |
| C11:C12 | 1.383 |
| C12-F13 | 1.340 |
| C12:C14 | 1.385 |
| C14:C15 | 1.387 |
| C6:C16 | 1.391 |
| C16:C17 | 1.395 |
| C17:C3 | 1.391 |
| C15:C9 | 1.404 |

| angle | value (degrees) |
| --- | --- |
| C1-O2-C3 | 116.8 |
| O2-C3-C4 | 115.8 |
| O2-C3-C17 | 124.5 |
| C4-C3-C17 | 119.6 |
| C3-C4-C5 | 120.1 |
| C4-C5-C6 | 121.3 |
| C5-C6-C7 | 121.0 |
| C5-C6-C16 | 117.8 |
| C7-C6-C16 | 121.1 |
| C6-C7-B8 | 100.5 |
| C7-B8-C9 | 124.0 |
| B8-C9-C10 | 119.7 |
| B8-C9-C15 | 122.9 |
| C10-C9-C15 | 117.4 |

CP(C)BCCC#N

| bond | length (Å) |
| --- | --- |
| C1-P2 | 1.826 |
| P2-C3 | 1.826 |
| P2-B4 | 1.821 |
| B4-C5 | 1.582 |
| C5-C6 | 1.542 |
| C6-C7 | 1.465 |
| C7#N8 | 1.157 |

| angle | value (degrees) |
| --- | --- |
| C1-P2-C3 | 106.1 |
| C1-P2-B4 | 112.7 |
| C3-P2-B4 | 114.1 |
| P2-B4-C5 | 123.2 |
| B4-C5-C6 | 109.4 |
| C5-C6-C7 | 111.2 |
| C6-C7-N8 | 177.7 |